**Heats of reaction, calculated (isolated molecules, 298.15 K, from a machine-learned potential, ±0.8 kcal/mol)**

| reaction | reaction enthalpy (kcal/mol) |
| --- | --- |
| NCc1ccc2c(F)c[nH]c2c1 + ClCl (chlorine) = NCc1ccc2c(F)c[nH]c2c1Cl + Cl (hydrogen chloride) | -30.7 |
| NCc1ccc2c(F)c[nH]c2c1 + O[N+](=O)[O-] (nitric acid) = NCc1cc([N+](=O)[O-])c2c(F)c[nH]c2c1 + O (water) | -27.3 |
| NCc1ccc2c(F)c[nH]c2c1 + ClCl (chlorine) = NCc1cc(Cl)c2c(F)c[nH]c2c1 + Cl (hydrogen chloride) | -28.4 |
| NCc1ccc2c(F)c[nH]c2c1 + O[N+](=O)[O-] (nitric acid) = NCc1ccc2c(F)c([N+](=O)[O-])[nH]c2c1 + O (water) | -27.1 |